**Calculated bonds broken and formed (isolated molecules, 298.15 K, bond dissociation enthalpies in kJ/mol, ±3 kJ/mol)**

COCC(=O)Nc1cccc(C(C)=O)c1 + hydrogen ([H][H]) -> COCC=O + CC(=O)c1cccc(N)c1; broken C-N in COCC(=O)Nc1cccc(C(C)=O)c1 364.8, H-H in hydrogen ([H][H]) 435.4; formed C-H in COCC=O 371.7, N-H in CC(=O)c1cccc(N)c1 383.4; ΔH 800.2 - 755.1 = 45.1 kJ/mol